**Computed bond dissociation enthalpy by substituent (gas phase, 298.15 K, from a machine-learned potential, ±0.6 kcal/mol)**

| substituent | molecule | product | bond dissociation enthalpy (kcal/mol) |
| --- | --- | --- | --- |
| vinyl | C=CN1CCN(C(N)=O)CC1 | C=CN1[CH]CN(C(N)=O)CC1 + [H] | 92.3 |
| dimethylamino | CN(C)N1CCN(C(N)=O)CC1 | CN(C)N1[CH]CN(C(N)=O)CC1 + [H] | 92.8 |
| benzyl | NC(=O)N1CCN(Cc2ccccc2)CC1 | NC(=O)N1C[CH]N(Cc2ccccc2)CC1 + [H] | 93.4 |
| acetyl | CC(=O)N1CCN(C(N)=O)CC1 | CC(=O)N1[CH]CN(C(N)=O)CC1 + [H] | 93.7 |
| nitro | NC(=O)N1CCN([N+](=O)[O-])CC1 | NC(=O)N1C[CH]N([N+](=O)[O-])CC1 + [H] | 94.3 |
| formyl | NC(=O)N1CCN(C=O)CC1 | NC(=O)N1C[CH]N(C=O)CC1 + [H] | 94.5 |
| hydroxymethyl | NC(=O)N1CCN(CO)CC1 | NC(=O)N1C[CH]N(CO)CC1 + [H] | 95.2 |
| acetamido | CC(=O)NN1CCN(C(N)=O)CC1 | CC(=O)NN1[CH]CN(C(N)=O)CC1 + [H] | 95.5 |
| methoxy | CON1CCN(C(N)=O)CC1 | CON1[CH]CN(C(N)=O)CC1 + [H] | 95.8 |
| hydroxy | NC(=O)N1CCN(O)CC1 | NC(=O)N1C[CH]N(O)CC1 + [H] | 96.2 |
| mercapto | NC(=O)N1CCN(S)CC1 | NC(=O)N1C[CH]N(S)CC1 + [H] | 96.9 |
| acetoxy | CC(=O)ON1CCN(C(N)=O)CC1 | CC(=O)ON1[CH]CN(C(N)=O)CC1 + [H] | 97.1 |